# Reaction energies, calculated (isolated molecules, 298.15 K, ±0.02 to 0.05 eV)

reaction: type | ΔH (eV) | Gibbs energy of reaction (eV)
CCc1n[nH]nc1Cl + C -> CC + Cc1n[nH]nc1Cl: exchange of groups with methane | 0.106 | 0.054
CCc1n[nH]nc1Cl + ClCl -> CC(Cl)c1n[nH]nc1Cl + Cl: chlorination of a saturated carbon | -1.222 | -1.184
CCc1n[nH]nc1Cl + ClCl -> ClCCc1n[nH]nc1Cl + Cl: chlorination of a saturated carbon | -1.209 | -1.190
FC(F)c1cnon1 + ClCl -> FC(F)c1nonc1Cl + Cl: chlorination of the aromatic ring | -1.000 | -0.972
FC(F)c1cnon1 + O[N+](=O)[O-] -> O=[N+]([O-])c1nonc1C(F)F + O: nitration of the aromatic ring with nitric acid | -0.621 | -0.551
FC(F)c1cnon1 + ClCl -> FC(F)(Cl)c1cnon1 + Cl: chlorination of a saturated carbon | -1.128 | -1.088
C1CC(C2CC2)N=N1 + [H][H] -> CC(C)C1CCN=N1: opening of the three-membered ring with hydrogen | -1.656 | -1.308
C1CC(C2CC2)N=N1 + ClCl -> ClC1(C2CC2)CCN=N1 + Cl: chlorination of a saturated carbon | -1.374 | -1.334
C1CC(C2CC2)N=N1 + ClCl -> ClC1(C2CCN=N2)CC1 + Cl: chlorination of a saturated carbon | -1.309 | -1.278
C1CC(C2CC2)N=N1 + [H][H] -> CCCC1CCN=N1: opening of the three-membered ring with hydrogen | -1.584 | -1.258
OCc1ccc2cc(O)oc2c1 -> O=Cc1ccc2cc(O)oc2c1 + [H][H]: loss of hydrogen from the alcohol | 0.535 | 0.183
OCc1ccc2cc(O)oc2c1 + ClCl -> OCc1ccc2c(Cl)c(O)oc2c1 + Cl: chlorination of the aromatic ring | -1.136 | -1.111
OCc1ccc2cc(O)oc2c1 + O[N+](=O)[O-] -> O=[N+]([O-])c1cc(CO)cc2oc(O)cc12 + O: nitration of the aromatic ring with nitric acid | -1.347 | -1.278
OCc1ccc2cc(O)oc2c1 + ClCl -> OCc1cc2oc(O)cc2cc1Cl + Cl: chlorination of the aromatic ring | -1.282 | -1.238
COc1cc(N)c(C(C)C)n1C#N + ClCl -> COc1c(Cl)c(N)c(C(C)C)n1C#N + Cl: chlorination of the aromatic ring | -1.107 | -1.110
COc1cc(N)c(C(C)C)n1C#N + O[N+](=O)[O-] -> COc1c([N+](=O)[O-])c(N)c(C(C)C)n1C#N + O: nitration of the aromatic ring with nitric acid | -1.208 | -1.134
COc1cc(N)c(C(C)C)n1C#N + O -> COc1cc(N)c(C(C)C)n1C(N)=O: addition of water to the C≡N bond | -1.209 | -0.680
COc1cc(N)c(C(C)C)n1C#N + ClCl -> COc1cc(N)c(C(C)(C)Cl)n1C#N + Cl: chlorination of a saturated carbon | -1.286 | -1.217
O=C(O)n1ccc(=O)cc1 + ClCl -> O=C(O)n1ccc(=O)c(Cl)c1 + Cl: chlorination of the aromatic ring | -1.143 | -1.121
O=C(O)n1ccc(=O)cc1 + ClCl -> O=C(O)n1ccc(=O)cc1Cl + Cl: chlorination of the aromatic ring | -0.764 | -0.749
O=C(O)n1ccc(=O)cc1 + CN -> CNC(=O)n1ccc(=O)cc1 + O: condensation of the acid with methylamine | -0.255 | -0.224
O=C(O)n1ccc(=O)cc1 + O[N+](=O)[O-] -> O=C(O)n1ccc(=O)c([N+](=O)[O-])c1 + O: nitration of the aromatic ring with nitric acid | -0.950 | -0.898
N#Cc1ccc(C2CCC2OC(F)(F)F)cc1 + ClCl -> N#Cc1ccc(C2CCC2OC(F)(F)F)c(Cl)c1 + Cl: chlorination of the aromatic ring | -1.229 | -1.189
N#Cc1ccc(C2CCC2OC(F)(F)F)cc1 + ClCl -> N#Cc1ccc(C2(Cl)CCC2OC(F)(F)F)cc1 + Cl: chlorination of a saturated carbon | -1.203 | -1.166
N#Cc1ccc(C2CCC2OC(F)(F)F)cc1 + ClCl -> N#Cc1ccc(C2CCC2OC(F)(F)F)cc1Cl + Cl: chlorination of the aromatic ring | -1.178 | -1.135
N#Cc1ccc(C2CCC2OC(F)(F)F)cc1 + C -> C#N + Cc1ccc(C2CCC2OC(F)(F)F)cc1: exchange of groups with methane | 0.390 | 0.340
CC(C)C1=CC(=O)C=CC1=O + O -> CC(C)C1=CC(=O)CC(O)C1=O: addition of water to the C=C bond | -0.329 | 0.165
CC(C)C1=CC(=O)C=CC1=O + ClCl -> CC(C)(Cl)C1=CC(=O)C=CC1=O + Cl: chlorination of a saturated carbon | -1.265 | -1.215
CC(C)C1=CC(=O)C=CC1=O + C#N -> CC(C)C1=CC(=O)C=CC1(O)C#N: addition of hydrogen cyanide to the carbonyl group | -0.137 | 0.333
CC(C)C1=CC(=O)C=CC1=O + Br -> CC(C)C1=CC(=O)CC(Br)C1=O: addition of hydrogen bromide to the C=C bond | -0.468 | 0.001
CC(=O)Oc1c[nH]c(C(=O)O)n1 + O[N+](=O)[O-] -> CC(=O)Oc1nc(C(=O)O)[nH]c1[N+](=O)[O-] + O: nitration of the aromatic ring with nitric acid | -0.955 | -0.894
CC(=O)Oc1c[nH]c(C(=O)O)n1 + CO -> COC(=O)c1nc(OC(C)=O)c[nH]1 + O: esterification with methanol | -0.146 | -0.103
CC(=O)Oc1c[nH]c(C(=O)O)n1 -> CC(=O)Oc1c[nH]cn1 + O=C=O: loss of carbon dioxide | -0.098 | -0.578
CC(=O)Oc1c[nH]c(C(=O)O)n1 + O -> CC(=O)O + O=C(O)c1nc(O)c[nH]1: hydrolysis of the C(=O)-O bond | -0.095 | -0.157
CC(=O)CC(=O)C=CCC1CC1 + C#N -> CC(=O)CC(O)(C#N)C=CCC1CC1: addition of hydrogen cyanide to the carbonyl group | -0.411 | 0.088
CC(=O)CC(=O)C=CCC1CC1 + [H][H] -> CC(=O)CC(O)C=CCC1CC1: hydrogenation of the C=O bond | -0.564 | -0.160
CC(=O)CC(=O)C=CCC1CC1 + Br -> CC(=O)CC(=O)C(Br)CCC1CC1: addition of hydrogen bromide to the C=C bond | -0.598 | -0.110
CC(=O)CC(=O)C=CCC1CC1 + [H][H] -> CC(=O)CC(=O)CCCC1CC1: hydrogenation of the C=C bond | -1.144 | -0.735
C=COC(C=Cc1ccc(OC)cc1)[N+](=O)[O-] + O -> COc1ccc(C=CC(OC(C)O)[N+](=O)[O-])cc1: addition of water to the C=C bond | -0.812 | -0.319
C=COC(C=Cc1ccc(OC)cc1)[N+](=O)[O-] + O[N+](=O)[O-] -> C=COC(C=Cc1ccc(OC)c([N+](=O)[O-])c1)[N+](=O)[O-] + O: nitration of the aromatic ring with nitric acid | -1.021 | -0.954
C=COC(C=Cc1ccc(OC)cc1)[N+](=O)[O-] + BrBr -> COc1ccc(C=CC(OC(Br)CBr)[N+](=O)[O-])cc1: addition of bromine to the C=C bond | -1.125 | -0.604
C=COC(C=Cc1ccc(OC)cc1)[N+](=O)[O-] + BrBr -> C=COC(C(Br)C(Br)c1ccc(OC)cc1)[N+](=O)[O-]: addition of bromine to the C=C bond | -0.956 | -0.412
CC(C)CN=CCO + ClCl -> CC(C)C(Cl)N=CCO + Cl: chlorination of a saturated carbon | -1.313 | -1.287
CC(C)CN=CCO + C -> CC(C)C + CN=CCO: exchange of groups with methane | 0.202 | 0.148
CC(C)CN=CCO + [H][H] -> CC(C)CNCCO: hydrogenation of the C=N bond | -0.826 | -0.445
CC(C)CN=CCO -> CC(C)CN=CC=O + [H][H]: loss of hydrogen from the alcohol | 0.885 | 0.497